Computed positions (Å) and forces (eV/Å, ±0.009), a distorted molecule. Atoms in the order of the SMILES, hydrogens last

C=C(C)[C@H]1NC(=O)[C@@H]1c1ccccc1

Energy above the relaxed shape: 2.06 eV

atom	x (Å)	y (Å)	z (Å)	Fx (eV/Å)	Fy (eV/Å)	Fz (eV/Å)
C1	-1.49	0.31	-3.38	4.64	7.75	2.53
C2	-0.97	0.76	-2.15	-2.46	-0.84	-2.63
C3	-0.35	2.13	-1.89	-0.46	-1.10	-0.24
C4	-1.19	-0.08	-0.93	0.19	0.12	1.38
N5	-1.86	-1.43	-0.94	0.72	2.58	-0.73
C6	-0.72	-2.06	-0.55	-1.86	-5.99	-0.28
O7	-0.65	-3.32	-0.40	0.86	3.68	-0.01
C8	0.08	-0.83	-0.49	1.60	0.40	2.10
C9	0.67	-0.49	0.89	-1.91	-0.65	0.76
C10	1.81	0.24	1.03	2.05	0.06	-2.92
C11	2.36	0.59	2.25	0.44	0.52	-0.38
C12	1.77	0.26	3.40	-2.95	-2.60	1.66
C13	0.59	-0.59	3.30	0.15	1.87	0.38
C14	-0.06	-0.90	2.10	5.63	2.85	-1.05
H15	-1.27	1.03	-4.22	-0.66	-1.47	0.70
H16	-1.88	-0.58	-3.45	-2.36	-4.89	-0.78
H17	0.63	1.92	-1.40	-0.70	0.74	-0.18
H18	-1.08	2.67	-1.22	1.10	-0.18	-0.54
H19	-0.21	2.67	-2.86	-0.08	-0.36	0.98
H20	-1.53	0.46	-0.03	-0.15	0.34	-0.75
H21	-2.79	-1.65	-1.21	-0.20	-0.60	0.00
H22	0.90	-0.79	-1.18	0.37	-0.03	-0.78
H23	2.49	0.46	0.08	-1.69	-0.31	1.88
H24	3.25	1.12	2.33	1.37	0.89	-0.40
H25	2.12	0.50	4.43	-0.06	-0.04	-1.09
H26	0.10	-0.74	4.24	-0.31	-0.66	0.32
H27	-0.87	-1.45	1.97	-3.27	-2.11	0.07